# Computed electron affinities of radicals (gas phase, 298.15 K, from a machine-learned potential, ±2 kJ/mol)

| radical | anion | electron affinity (kJ/mol) |
| --- | --- | --- |
| [NH]CN1CC(C2CC2)CC1=O | [NH-]CN1CC(C2CC2)CC1=O | 135 |
| NCN1CC(C2CC2)[CH]C1=O | NCN1CC(C2CC2)[CH-]C1=O | 165 |
| [NH]CN1CC(Cc2ccccc2)CC1=O | [NH-]CN1CC(Cc2ccccc2)CC1=O | 138 |
| NCN1CC(Cc2ccccc2)[CH]C1=O | NCN1CC(Cc2ccccc2)[CH-]C1=O | 174 |
| [NH]CN1CCCC1=O | [NH-]CN1CCCC1=O | 131 |
| NCN1CC[CH]C1=O | NCN1CC[CH-]C1=O | 153 |
| [NH]N1CC(C(=O)O)CC1=O | [NH-]N1CC(C(=O)O)CC1=O | 134 |
| NN1C[C](C(=O)O)CC1=O | NN1C[C-](C(=O)O)CC1=O | 199 |
| NN1CC(C([O])=O)CC1=O | NN1CC(C(=O)[O-])CC1=O | 372 |
| NN1CC(C(=O)O)[CH]C1=O | NN1CC(C(=O)O)[CH-]C1=O | 193 |
| [NH]N1CC(C(F)(F)F)CC1=O | [NH-]N1CC(C(F)(F)F)CC1=O | 124 |
| NN1CC(C(F)(F)F)[CH]C1=O | NN1CC(C(F)(F)F)[CH-]C1=O | 210 |